Relaxed molecules: calculated positions (Å); atoms in no particular order

{"atoms": ["H", "H", "C", "H", "H", "C", "H", "C", "H", "H", "C", "C", "H", "O", "C", "H", "H", "H", "C", "O", "H", "C"],
 "positions": [[1.143, -0.071, -2.826], [0.343, 2.874, -2.495], [0.789, 0.756, -0.822], [0.677, 1.983, -4.079], [-1.691, -3.387, 2.475], [-1.263, -1.576, 1.49], [-0.077, -1.196, -0.885], [-0.295, -0.485, 1.12], [0.546, 1.742, -0.417], [2.724, 0.873, -0.618], [0.866, 0.844, -2.313], [-0.269, -0.245, -0.385], [-2.276, -1.454, 1.121], [2.033, 0.299, -0.282], [-0.697, 0.747, 1.903], [-1.242, 0.119, -0.718], [-0.554, 0.664, 2.995], [0.7, -0.772, 1.469], [-0.953, -2.636, 2.234], [-1.175, 1.745, 1.42], [0.051, -2.782, 2.611], [0.62, 1.959, -3.001]]}

SMILES: C=C[C@H](C=O)C[C@@H](O)C=C

---

{"atoms": ["H", "C", "O", "H", "H", "H", "H", "C", "H", "C", "C", "H", "H", "N", "Cl"],
 "positions": [[2.397, -0.435, -0.724], [0.261, -1.685, -0.248], [-0.776, -2.278, -0.015], [1.227, -2.196, -0.355], [1.569, 0.826, -1.647], [1.848, 1.035, 0.092], [-1.47, -0.338, 1.604], [-0.866, 0.435, -0.31], [-1.655, -0.089, -0.853], [1.608, 0.313, -0.685], [-1.346, 0.622, 1.113], [-2.283, 1.171, 1.132], [-0.691, 1.401, -0.781], [0.351, -0.346, -0.405], [-0.173, 1.564, 2.081]]}

SMILES: CN(C=O)CCCl

---

{"atoms": ["H", "O", "O", "O", "H", "C", "C", "H", "H", "C", "H", "H", "C", "C", "H", "H", "H", "H", "C", "C", "N", "C", "H"],
 "positions": [[3.396, -0.702, 2.515], [-1.807, -1.241, -3.257], [3.512, 1.788, 0.584], [-2.103, -0.937, -1.038], [-3.612, -3.015, -1.469], [-0.537, 0.276, 0.209], [0.767, 2.107, 1.448], [4.787, 0.037, 1.804], [1.334, 3.001, 1.238], [-0.94, -0.193, -0.968], [-0.082, 2.215, 2.107], [-0.432, -0.039, -1.908], [1.571, 0.841, 1.568], [-2.451, -1.42, -2.261], [1.235, 0.097, 2.277], [1.225, 1.319, -0.544], [-4.001, -2.562, -3.147], [-1.127, 0.063, 1.093], [3.035, 0.951, 1.328], [0.68, 1.086, 0.36], [3.804, 0.057, 2.006], [-3.732, -2.188, -2.166], [-4.518, -1.542, -1.781]]}

SMILES: CC(=O)O/C=C/[C@H]1C[C@@H]1C(N)=O